Computed conformers (isolated molecules, atoms numbered as in the SMILES, hydrogens last, ±0.1 kcal/mol)

CCCC(=O)c1cccc(C)c1:

conformer,shape,ΔE (kcal/mol)
1,C1-C2-C3-C4 -180°; C2-C3-C4-O5 0°; C3-C4-C6-C7 -1°,0.00
2,C1-C2-C3-C4 -71°; C2-C3-C4-O5 -9°; C3-C4-C6-C7 5°,0.10
3,C1-C2-C3-C4 -180°; C2-C3-C4-O5 0°; C3-C4-C6-C7 180°,0.14
4,C1-C2-C3-C4 -71°; C2-C3-C4-O5 -9°; C3-C4-C6-C7 -175°,0.23
5,C1-C2-C3-C4 -72°; C2-C3-C4-O5 -7°; C3-C4-C6-C7 -177°,0.24

COC(=O)[C@@H]1C[C@H](/C=N/c2ccc(Cl)cc2C=O)C1:

conformer,shape,ΔE (kcal/mol)
1,C1-O2-C3-O4 0°; O2-C3-C5-C6 -135°; C6-C7-C8-N9 133°; C8-N9-C10-C11 -45°; C15-C16-C17-O18 4°,0.00
2,C1-O2-C3-O4 -1°; O2-C3-C5-C6 -95°; C6-C7-C8-N9 8°; C8-N9-C10-C11 50°; C15-C16-C17-O18 -5°,0.13
3,C1-O2-C3-O4 2°; O2-C3-C5-C6 -164°; C6-C7-C8-N9 -104°; C8-N9-C10-C11 50°; C15-C16-C17-O18 -3°,0.37
4,C1-O2-C3-O4 0°; O2-C3-C5-C6 -126°; C6-C7-C8-N9 -56°; C8-N9-C10-C11 -47°; C15-C16-C17-O18 6°,1.52

COC(=O)[C@@H]1C[C@H](/C=N\c2ccc(Cl)cc2C=O)C1:

conformer,shape,ΔE (kcal/mol)
1,C1-O2-C3-O4 0°; O2-C3-C5-C6 -138°; C6-C7-C8-N9 145°; C8-N9-C10-C11 -109°; C15-C16-C17-O18 12°,0.00
2,C1-O2-C3-O4 1°; O2-C3-C5-C6 -137°; C6-C7-C8-N9 113°; C8-N9-C10-C11 -65°; C15-C16-C17-O18 6°,0.14
3,C1-O2-C3-O4 -2°; O2-C3-C5-C6 -97°; C6-C7-C8-N9 50°; C8-N9-C10-C11 72°; C15-C16-C17-O18 -6°,0.80
4,C1-O2-C3-O4 1°; O2-C3-C5-C6 -144°; C6-C7-C8-N9 -146°; C8-N9-C10-C11 -67°; C15-C16-C17-O18 5°,0.85
5,C1-O2-C3-O4 -1°; O2-C3-C5-C6 -91°; C6-C7-C8-N9 60°; C8-N9-C10-C11 77°; C15-C16-C17-O18 -6°,0.90

COC(=O)[C@@H]1C[C@@H](/C=N/c2ccc(Cl)cc2C=O)C1:

conformer,shape,ΔE (kcal/mol)
1,C1-O2-C3-O4 -1°; O2-C3-C5-C6 -97°; C6-C7-C8-N9 0°; C8-N9-C10-C11 49°; C15-C16-C17-O18 -4°,0.00
2,C1-O2-C3-O4 0°; O2-C3-C5-C6 -118°; C6-C7-C8-N9 101°; C8-N9-C10-C11 49°; C15-C16-C17-O18 -4°,0.20
3,C1-O2-C3-O4 0°; O2-C3-C5-C6 -130°; C6-C7-C8-N9 100°; C8-N9-C10-C11 -91°; C15-C16-C17-O18 173°,0.97
4,C1-O2-C3-O4 1°; O2-C3-C5-C6 -153°; C6-C7-C8-N9 -132°; C8-N9-C10-C11 48°; C15-C16-C17-O18 -4°,0.99
5,C1-O2-C3-O4 1°; O2-C3-C5-C6 -164°; C6-C7-C8-N9 112°; C8-N9-C10-C11 -109°; C15-C16-C17-O18 177°,1.14

COC(=O)[C@@H]1C[C@@H](/C=N\c2ccc(Cl)cc2C=O)C1:

conformer,shape,ΔE (kcal/mol)
1,C1-O2-C3-O4 1°; O2-C3-C5-C6 -166°; C6-C7-C8-N9 -119°; C8-N9-C10-C11 64°; C15-C16-C17-O18 -6°,0.00
2,C1-O2-C3-O4 1°; O2-C3-C5-C6 -167°; C6-C7-C8-N9 150°; C8-N9-C10-C11 67°; C15-C16-C17-O18 -8°,0.06
3,C1-O2-C3-O4 1°; O2-C3-C5-C6 -161°; C6-C7-C8-N9 -41°; C8-N9-C10-C11 -65°; C15-C16-C17-O18 8°,0.22
4,C1-O2-C3-O4 1°; O2-C3-C5-C6 -170°; C6-C7-C8-N9 -141°; C8-N9-C10-C11 -67°; C15-C16-C17-O18 6°,0.22
5,C1-O2-C3-O4 0°; O2-C3-C5-C6 -125°; C6-C7-C8-N9 -143°; C8-N9-C10-C11 -66°; C15-C16-C17-O18 7°,0.66

CN(C)C[C@H](C#N)c1ccco1:

conformer,shape,ΔE (kcal/mol)
1,C1-N2-C4-C5 -80°; N2-C4-C5-C6 -65°; C4-C5-C8-C9 111°,0.00
2,C1-N2-C4-C5 -163°; N2-C4-C5-C6 -179°; C4-C5-C8-C9 -126°,0.59
3,C1-N2-C4-C5 -89°; N2-C4-C5-C6 -172°; C4-C5-C8-C9 -117°,0.77
4,C1-N2-C4-C5 -77°; N2-C4-C5-C6 -62°; C4-C5-C8-C9 -121°,0.84
5,C1-N2-C4-C5 55°; N2-C4-C5-C6 -176°; C4-C5-C8-C9 -124°,1.03